**Computed addition of hydrogen cyanide to the carbonyl group with C#N by substituent (gas phase, 298.15 K, ±0.4 kcal/mol)**

substituent: molecule | product | reaction enthalpy (kcal/mol)
hydroxymethyl: O=C(CO)CBr | N#CC(O)(CO)CBr | -12.7
benzyl: O=C(CBr)Cc1ccccc1 | N#CC(O)(CBr)Cc1ccccc1 | -12.5
allyl: C=CCC(=O)CBr | C=CCC(O)(C#N)CBr | -12.8
2-hydroxyethyl: O=C(CBr)CCO | N#CC(O)(CBr)CCO | -9.6
aminomethyl: NCC(=O)CBr | N#CC(O)(CN)CBr | -14.2
H: O=CCBr | N#CC(O)CBr | -14.4